Calculated vibrations (isolated molecules, harmonic)

CN(c1csc(CC(=O)[C@@H]2CN[C@H]3NCSC[C@H]32)c1)c1cnon1, C15H19N5O2S2

Vibrational wavenumbers, cm⁻¹: 12, 20, 30, 41, 44, 48, 70, 98, 124, 128, 146, 193, 197, 204, 247, 268, 280, 288, 312, 324, 338, 343, 364, 378, 390, 429, 504, 510, 537, 563, 589, 609, 620, 642, 653, 676, 692, 706, 727, 733, 738, 743, 785, 795, 828, 849, 854, 859, 874, 899, 902, 913, 922, 936, 956, 968, 977, 1005, 1014, 1028, 1039, 1061, 1072, 1094, 1101, 1121, 1124, 1153, 1163, 1172, 1179, 1209, 1224, 1229, 1231, 1247, 1266, 1272, 1280, 1282, 1304, 1309, 1327, 1332, 1351, 1376, 1386, 1395, 1424, 1454, 1457, 1462, 1467, 1470, 1472, 1486, 1494, 1496, 1501, 1505, 1534, 1603, 1630, 1758, 2957, 2973, 3014, 3032, 3046, 3052, 3080, 3086, 3114, 3114, 3121, 3123, 3137, 3154, 3232, 3257, 3281, 3516, 3528
Zero-point energy: 898.7 kJ/mol
Entropy at 298.15 K (vibrations below 60 cm^-1 counted as 60): 644.9 J/(mol K)
Rotational constants (GHz): 0.304, 0.149, 0.138

CS(=O)(=O)NC(=S)NN, C2H7N3O2S2

Vibrational wavenumbers, cm⁻¹: 49, 66, 116, 174, 197, 224, 248, 290, 317, 330, 377, 520, 541, 568, 617, 634, 647, 770, 802, 888, 986, 989, 1019, 1170, 1217, 1228, 1327, 1365, 1370, 1433, 1461, 1469, 1489, 1560, 1706, 3063, 3168, 3178, 3456, 3527, 3570, 3585
Zero-point energy: 309.3 kJ/mol
Entropy at 298.15 K (vibrations below 60 cm^-1 counted as 60): 420.9 J/(mol K)
Rotational constants (GHz): 2.149, 0.778, 0.663

O=C[C@@H]1C=CCC[C@@H]1c1cccs1, C11H12OS

Vibrational wavenumbers, cm⁻¹: 30, 74, 100, 109, 154, 201, 230, 254, 313, 378, 386, 481, 505, 561, 595, 620, 634, 709, 711, 732, 760, 784, 814, 853, 868, 876, 920, 935, 969, 991, 996, 1041, 1063, 1069, 1091, 1097, 1114, 1144, 1180, 1209, 1243, 1269, 1295, 1315, 1319, 1365, 1377, 1390, 1403, 1415, 1440, 1479, 1483, 1494, 1576, 1704, 1778, 2917, 2967, 3022, 3027, 3038, 3072, 3090, 3162, 3191, 3214, 3226, 3254
Zero-point energy: 532.8 kJ/mol
Entropy at 298.15 K (vibrations below 60 cm^-1 counted as 60): 445.6 J/(mol K)
Rotational constants (GHz): 1.044, 0.614, 0.500